# Bond lengths and angles (calculated, isolated molecules, atoms numbered as in the SMILES, hydrogens last)

## C=C[C@H](F)CC

| bond | length (Å) |
| --- | --- |
| C1=C2 | 1.330 |
| C2-C3 | 1.494 |
| C3-F4 | 1.392 |
| C3-C5 | 1.516 |
| C5-C6 | 1.521 |

| angle | value (degrees) |
| --- | --- |
| C1-C2-C3 | 124.5 |
| C2-C3-F4 | 109.8 |
| C2-C3-C5 | 112.7 |
| F4-C3-C5 | 108.5 |
| C3-C5-C6 | 112.5 |

## CC(=O)O/C=C/C=C\C=C\c1ccc(C)cc1

| bond | length (Å) |
| --- | --- |
| C1-C2 | 1.496 |
| C2=O3 | 1.199 |
| C2-O4 | 1.363 |
| O4-C5 | 1.378 |
| C5=C6 | 1.336 |
| C6-C7 | 1.446 |
| C7=C8 | 1.352 |
| C8-C9 | 1.444 |
| C9=C10 | 1.347 |
| C10-C11 | 1.461 |
| C11:C12 | 1.396 |
| C12:C13 | 1.391 |
| C13:C14 | 1.391 |
| C14-C15 | 1.502 |
| C14:C16 | 1.399 |
| C16:C17 | 1.384 |
| C17:C11 | 1.402 |

| angle | value (degrees) |
| --- | --- |
| C1-C2-O3 | 126.3 |
| C1-C2-O4 | 110.0 |
| O3-C2-O4 | 123.7 |
| C2-O4-C5 | 117.1 |
| O4-C5-C6 | 119.2 |
| C5-C6-C7 | 121.5 |
| C6-C7-C8 | 125.9 |
| C7-C8-C9 | 126.1 |
| C8-C9-C10 | 122.5 |
| C9-C10-C11 | 126.8 |
| C10-C11-C12 | 119.1 |
| C10-C11-C17 | 123.3 |
| C12-C11-C17 | 117.6 |
| C11-C12-C13 | 121.3 |

## CN(C)COCCO

| bond | length (Å) |
| --- | --- |
| C1-N2 | 1.453 |
| N2-C3 | 1.453 |
| N2-C4 | 1.418 |
| C4-O5 | 1.429 |
| O5-C6 | 1.412 |
| C6-C7 | 1.508 |
| C7-O8 | 1.414 |

| angle | value (degrees) |
| --- | --- |
| C1-N2-C3 | 111.7 |
| C1-N2-C4 | 113.1 |
| C3-N2-C4 | 113.2 |
| N2-C4-O5 | 111.9 |
| C4-O5-C6 | 112.0 |
| O5-C6-C7 | 107.1 |
| C6-C7-O8 | 111.2 |